Computed conformers (isolated molecules, atoms numbered as in the SMILES, hydrogens last, ±0.004 eV)

**CCCC(C)(C)C[C@](C)(O)[C@@H]1CCCN[C@@H](NN)C1**

conformer,shape,ΔE (eV)
1,C1-C2-C3-C4 178°; C2-C3-C4-C5 -178°; C3-C4-C7-C8 166°; C4-C7-C8-C9 48°; C7-C8-O10-H38 -52°,0.000
2,C1-C2-C3-C4 -99°; C2-C3-C4-C5 -66°; C3-C4-C7-C8 -168°; C4-C7-C8-C9 86°; C7-C8-O10-H38 178°,0.104
3,C1-C2-C3-C4 177°; C2-C3-C4-C5 -61°; C3-C4-C7-C8 50°; C4-C7-C8-C9 47°; C7-C8-O10-H38 172°,0.122
4,C1-C2-C3-C4 -175°; C2-C3-C4-C5 -49°; C3-C4-C7-C8 78°; C4-C7-C8-C9 82°; C7-C8-O10-H38 74°,0.128
5,C1-C2-C3-C4 102°; C2-C3-C4-C5 64°; C3-C4-C7-C8 -168°; C4-C7-C8-C9 170°; C7-C8-O10-H38 56°; hydrogen bond N18-H···N15 2.28 Å,0.187

**CCCC(C)(C)Cc1cc(C)n(C)n1**

conformer,shape,ΔE (eV)
1,C1-C2-C3-C4 178°; C2-C3-C4-C5 180°; C3-C4-C7-C8 -55°; C4-C7-C8-C9 -84°,0.000
2,C1-C2-C3-C4 178°; C2-C3-C4-C5 179°; C3-C4-C7-C8 -56°; C4-C7-C8-C9 -83°,0.001
3,C1-C2-C3-C4 -178°; C2-C3-C4-C5 -60°; C3-C4-C7-C8 54°; C4-C7-C8-C9 81°,0.001
4,C1-C2-C3-C4 -179°; C2-C3-C4-C5 61°; C3-C4-C7-C8 180°; C4-C7-C8-C9 -86°,0.043
5,C1-C2-C3-C4 -179°; C2-C3-C4-C5 178°; C3-C4-C7-C8 -176°; C4-C7-C8-C9 -84°,0.046

**CCCC(C)(C)NC(=O)c1cnc(NCc2ccncc2)[nH]1**

conformer,shape,ΔE (eV)
1,C1-C2-C3-C4 179°; C2-C3-C4-C5 65°; C3-C4-N7-C8 -57°; C4-N7-C8-O9 1°; N7-C8-C10-C11 1°,0.000
2,C1-C2-C3-C4 176°; C2-C3-C4-C5 -176°; C3-C4-N7-C8 -56°; C4-N7-C8-O9 -4°; N7-C8-C10-C11 1°,0.058
3,C1-C2-C3-C4 179°; C2-C3-C4-C5 -175°; C3-C4-N7-C8 -57°; C4-N7-C8-O9 -2°; N7-C8-C10-C11 -1°,0.058
4,C1-C2-C3-C4 69°; C2-C3-C4-C5 174°; C3-C4-N7-C8 -58°; C4-N7-C8-O9 -2°; N7-C8-C10-C11 -2°,0.074
5,C1-C2-C3-C4 -178°; C2-C3-C4-C5 63°; C3-C4-N7-C8 -179°; C4-N7-C8-O9 -1°; N7-C8-C10-C11 3°,0.091

**CCCC(C)(C)NS(=O)(=O)c1ncnc(C(=O)OC)n1**

conformer,shape,ΔE (eV)
1,C1-C2-C3-C4 -173°; C2-C3-C4-C5 -53°; C3-C4-N7-S8 -162°; C4-N7-S8-O9 -171°; N7-S8-C11-N12 -146°,0.000
2,C1-C2-C3-C4 -176°; C2-C3-C4-C5 179°; C3-C4-N7-S8 77°; C4-N7-S8-O9 -171°; N7-S8-C11-N12 -149°,0.007
3,C1-C2-C3-C4 -176°; C2-C3-C4-C5 180°; C3-C4-N7-S8 77°; C4-N7-S8-O9 -36°; N7-S8-C11-N12 -144°,0.041
4,C1-C2-C3-C4 179°; C2-C3-C4-C5 -64°; C3-C4-N7-S8 -81°; C4-N7-S8-O9 36°; N7-S8-C11-N12 151°,0.045
5,C1-C2-C3-C4 180°; C2-C3-C4-C5 -64°; C3-C4-N7-S8 -48°; C4-N7-S8-O9 -171°; N7-S8-C11-N12 -141°,0.063

**CCCC(C)(C)c1cn(C(F)F)cc1Oc1c[nH]cn1**

conformer,shape,ΔE (eV)
1,C1-C2-C3-C4 179°; C2-C3-C4-C5 -60°; C3-C4-C7-C8 -117°; C8-N9-C10-F11 49°; C13-C14-O15-C16 -3°,0.000
2,C1-C2-C3-C4 -172°; C2-C3-C4-C5 179°; C3-C4-C7-C8 -128°; C8-N9-C10-F11 -39°; C13-C14-O15-C16 82°,0.005
3,C1-C2-C3-C4 -169°; C2-C3-C4-C5 -170°; C3-C4-C7-C8 6°; C8-N9-C10-F11 64°; C13-C14-O15-C16 12°,0.006
4,C1-C2-C3-C4 -177°; C2-C3-C4-C5 177°; C3-C4-C7-C8 -125°; C8-N9-C10-F11 -37°; C13-C14-O15-C16 26°,0.017
5,C1-C2-C3-C4 -179°; C2-C3-C4-C5 58°; C3-C4-C7-C8 121°; C8-N9-C10-F11 157°; C13-C14-O15-C16 0°,0.068

**CCCC(C)(C)n1nccc1NC(=O)c1ccc2cccnc2c1**

conformer,shape,ΔE (eV)
1,C1-C2-C3-C4 -173°; C2-C3-C4-C5 -161°; C3-C4-N7-N8 130°; C10-C11-N12-C13 3°; C11-N12-C13-O14 8°,0.000
2,C1-C2-C3-C4 -71°; C2-C3-C4-C5 -178°; C3-C4-N7-N8 -117°; C10-C11-N12-C13 2°; C11-N12-C13-O14 -1°,0.053
3,C1-C2-C3-C4 -60°; C2-C3-C4-C5 89°; C3-C4-N7-N8 125°; C10-C11-N12-C13 8°; C11-N12-C13-O14 5°,0.066
4,C1-C2-C3-C4 180°; C2-C3-C4-C5 65°; C3-C4-N7-N8 -113°; C10-C11-N12-C13 -1°; C11-N12-C13-O14 0°,0.076
5,C1-C2-C3-C4 177°; C2-C3-C4-C5 56°; C3-C4-N7-N8 -25°; C10-C11-N12-C13 2°; C11-N12-C13-O14 0°,0.121